**Geometry, calculated (isolated molecules, Å, at the energy minimum)**

OCc1cc(C2CC2)ccn1, C9H11NO

22
OCc1cc(C2CC2)ccn1
C -0.7804 0.7181 1.8294
H 1.2191 1.6732 1.8049
H -1.6803 2.7182 2.1830
H -1.4218 0.2862 2.5845
H 0.9469 -2.0937 -3.1682
H -0.7957 2.5613 0.5985
C 1.3917 -0.3325 -2.6073
H -1.1325 -3.3102 -0.4370
H -1.6383 -1.8297 1.4795
H 0.9830 0.5684 -3.0740
C 0.5319 -0.7040 -1.4207
N 0.0278 -1.9361 -1.4369
O 1.4595 -1.3667 -3.5512
C -1.0157 -1.4756 0.6697
H 0.3403 1.8289 3.3936
C 0.2742 1.6774 2.3277
C -0.9249 2.2045 1.6093
C -0.7340 -2.3049 -0.4008
H 0.7418 1.1863 -0.4402
H 2.3965 -0.0868 -2.2493
C -0.4898 -0.1809 0.6924
C 0.3006 0.1985 -0.3870

Rotational constants (GHz): 2.336, 0.667, 0.543

COC(=O)[C@@H](NC(=O)c1ccccc1)N(C)C, C12H16N2O3

33
COC(=O)[C@@H](NC(=O)c1ccccc1)N(C)C
H -2.5846 -0.6794 2.0817
C 0.6939 2.2556 0.0077
H 2.3287 5.3083 -1.7146
C -2.0670 -1.7963 -1.0198
H 2.0436 5.2772 0.7435
O 1.2034 -2.3693 -0.6708
H 0.9046 -4.9890 -0.1461
C 0.4864 -2.4080 0.3006
N -1.8162 -1.6706 0.4074
C -2.7742 -0.7566 1.0139
O 0.4127 -3.4352 1.1384
H -1.9933 -0.8352 -1.5462
H -3.0723 -2.1872 -1.1619
C 0.8486 2.2797 -1.3784
H -2.7237 0.2515 0.5834
H 2.2757 -4.2383 0.6901
C 1.7103 4.4385 0.1495
C 0.0687 1.1107 0.7415
O -0.3694 1.2377 1.8731
H 1.1280 -5.2590 1.6046
H 1.5464 3.3948 -3.0709
H 0.9717 3.3135 1.8366
H -3.7769 -1.1505 0.8577
N 0.0142 -0.0719 0.0649
H 0.5889 -0.1997 -0.7516
C -0.4537 -1.2828 0.7107
H -1.3630 -2.4928 -1.4725
H 0.4910 1.4613 -1.9883
C 1.4348 3.3787 -1.9961
H -0.3877 -1.1341 1.7873
C 1.2408 -4.5530 0.7910
C 1.1185 3.3453 0.7667
C 1.8711 4.4559 -1.2331

Rotational constants (GHz): 0.862, 0.241, 0.224

CN(C)CC(=N)OC[SiH3], C5H14N2OSi

23
CN(C)CC(=N)OC[SiH3]
H 1.3805 1.3180 -3.0732
H -0.4470 -0.6483 -1.2829
O 0.3052 -1.0994 1.0052
C 0.4502 -1.2083 2.4304
H -0.2379 0.7643 -3.5552
H 0.3759 -3.1515 4.3419
C -1.4473 1.7247 -1.3578
C 0.2838 0.1219 -0.9965
H -1.0529 -3.5183 2.4387
N 0.5438 1.1647 1.2497
N -0.0348 1.4254 -1.5403
H -2.0879 1.0203 -1.9092
H 0.0855 2.4924 -3.3259
C 0.3845 0.1524 0.5093
H 0.5839 1.9842 0.6472
H 1.3260 -3.8218 2.2333
H 1.4192 -0.8063 2.7324
H -1.7038 1.6713 -0.3017
Si 0.2655 -3.0238 2.8754
H -0.3042 -0.5920 2.9229
C 0.3143 1.4974 -2.9485
H -1.6549 2.7323 -1.7130
H 1.2526 -0.1999 -1.3823

Rotational constants (GHz): 3.749, 0.504, 0.486

NCN1CN[C@@H]2CN(C(=O)O)[C@@H](Cl)C[C@H]21, C8H15ClN4O2

30
NCN1CN[C@@H]2CN(C(=O)O)[C@@H](Cl)C[C@H]21
C 1.1400 1.6777 1.0295
H -2.5857 -2.0747 -0.6800
C -1.6225 -1.5783 -0.7805
Cl 0.0415 2.8948 1.8485
H -1.0052 -2.1527 -1.4901
H 1.6134 -0.3121 1.6772
C 2.1416 2.7305 -0.8550
C -0.8910 0.6212 -0.4421
C 0.0068 -0.3945 0.2297
H 0.0569 0.2736 2.2692
H 0.3833 -3.0732 0.0880
H -1.6767 -4.1166 0.4600
H 0.2997 1.1505 -2.1362
H 0.7583 -0.7254 -0.5107
H -2.7344 0.0931 -1.1434
C -0.0267 1.6068 -1.2047
N -0.9285 -1.4727 0.5082
H 0.3675 -2.4836 1.7554
H -1.4550 1.1446 0.3330
O 3.0853 3.1427 -0.2225
H 2.6886 3.5790 -2.4065
C -0.2667 -2.7115 0.8991
N -1.7792 -0.2033 -1.2701
N -1.1600 -3.7837 1.2615
C 0.7175 0.2463 1.4055
O 1.9440 3.0205 -2.1588
H 2.1213 1.9290 1.4090
H -0.5637 2.5265 -1.4378
N 1.1601 1.9047 -0.3805
H -1.8307 -3.4593 1.9451

Rotational constants (GHz): 0.936, 0.319, 0.292

NCN1CN[C@@H]2CN(C(=O)O)[C@H](Cl)C[C@@H]21, C8H15ClN4O2

30
NCN1CN[C@@H]2CN(C(=O)O)[C@H](Cl)C[C@@H]21
H -0.4437 1.5989 0.8729
H 3.0486 0.5273 0.2865
C -1.0701 -0.2555 -2.0791
C -1.9078 0.2052 0.1869
N 3.4981 -0.7632 1.9381
H 1.1322 0.7943 -0.6708
H 0.7974 -1.2916 -1.9345
H 1.2178 -1.4988 2.6301
C -2.6411 1.5812 -1.6855
N -0.3167 -0.1515 2.0426
H 2.2394 0.8696 1.8209
N -1.9032 0.5311 -1.2307
H -0.4088 -1.8316 -0.7896
H -2.1431 -0.8516 0.3209
O -2.4905 1.7569 -3.0173
C -0.5295 0.5183 0.7575
C 0.0130 -0.9470 -1.2651
H 0.0949 0.4936 2.7015
N 1.5067 -0.7787 0.6689
H 0.0819 -2.1052 1.4134
H 3.9557 -1.4310 1.3317
Cl -2.0234 -1.5341 -2.9609
C 2.5919 0.0597 1.1639
C 0.5930 -0.0256 -0.1943
H -0.6641 0.3603 -2.8727
H 4.2103 -0.1957 2.3755
H -2.6823 0.7916 0.6679
H -3.0481 2.5114 -3.2340
C 0.6322 -1.2296 1.7570
O -3.3408 2.2915 -1.0020

Rotational constants (GHz): 0.969, 0.317, 0.276

Cc1cc2cccc(Cl)c2[nH]1, C9H8ClN

19
Cc1cc2cccc(Cl)c2[nH]1
C -1.2641 1.5894 -2.0130
C 0.3788 2.1472 -0.3051
C -0.4293 2.5162 -1.3668
C 0.9516 -2.3926 1.9313
H -0.8113 -2.1610 -0.1924
H 1.3928 -3.1832 1.3238
H -0.4248 3.5390 -1.7149
C -1.2897 0.2752 -1.5904
C 0.5908 -1.2125 1.1018
N -0.3257 -1.3253 0.0758
Cl -2.2999 -0.9086 -2.3492
H -1.8883 1.8939 -2.8398
H 1.7497 0.4613 1.8674
H 1.0137 2.8756 0.1792
C -0.4828 -0.1062 -0.5253
C 1.0296 0.0815 1.1632
H 1.6741 -2.1030 2.6892
H 0.0762 -2.8040 2.4345
C 0.3586 0.8169 0.1307

Rotational constants (GHz): 1.460, 0.843, 0.536